Reaction energies, computed (isolated molecules, 298.15 K, machine-learned potential, ±0.6 kcal/mol):

reaction: type; ΔH (kcal/mol); Gibbs energy of reaction (kcal/mol)
chloroethane (CCCl) + COC(C)OC → COC(CCCl)OC + methane (C): reverse of the exchange of groups with methane; -2.5; -0.3